Relaxed molecules, calculated positions (Å). Atoms in the order of the SMILES, hydrogens last

# Cc1ccc([C@@H]2C[C@@H]2/C=C\P(C)C)cc1

atom x y z
C1 -5.192 -0.098 0.113
C2 -3.782 -0.591 -0.046
C3 -3.320 -1.691 0.672
C4 -2.020 -2.161 0.508
C5 -1.144 -1.541 -0.378
C6 0.250 -2.030 -0.573
C7 1.067 -2.527 0.576
C8 1.434 -1.213 -0.078
C9 1.186 0.032 0.664
C10 1.916 1.155 0.589
P11 3.379 1.379 -0.461
C12 2.909 2.976 -1.244
C13 4.532 2.034 0.815
C14 -1.603 -0.435 -1.097
C15 -2.901 0.030 -0.933
H16 -5.578 -0.328 1.104
H17 -5.250 0.979 -0.035
H18 -5.853 -0.568 -0.617
H19 -3.983 -2.186 1.371
H20 -1.683 -3.018 1.077
H21 0.427 -2.521 -1.523
H22 0.625 -2.463 1.560
H23 1.725 -3.368 0.421
H24 2.306 -1.210 -0.716
H25 0.323 0.020 1.324
H26 1.613 2.001 1.202
H27 3.772 3.389 -1.768
H28 2.117 2.806 -1.970
H29 2.563 3.701 -0.506
H30 4.832 1.227 1.480
H31 4.072 2.828 1.405
H32 5.426 2.425 0.328
H33 -0.929 0.071 -1.775
H34 -3.233 0.896 -1.492

# CN(C)CC(=O)OCc1ccc(C(F)(F)F)cc1

atom x y z
C1 -2.208 -2.644 -0.754
N2 -1.951 -2.288 -2.139
C3 -3.122 -1.725 -2.791
C4 -0.757 -1.512 -2.323
C5 -0.725 -0.133 -1.682
O6 -1.613 0.378 -1.050
O7 0.464 0.456 -1.915
C8 0.656 1.739 -1.283
C9 1.108 1.570 0.138
C10 2.447 1.286 0.411
C11 2.876 1.096 1.714
C12 1.960 1.192 2.758
C13 2.449 1.015 4.165
F14 3.261 -0.045 4.275
F15 1.448 0.842 5.032
F16 3.150 2.080 4.582
C17 0.627 1.481 2.502
C18 0.202 1.667 1.191
H19 -2.504 -1.789 -0.137
H20 -3.002 -3.388 -0.723
H21 -1.311 -3.091 -0.326
H22 -3.468 -0.795 -2.329
H23 -3.930 -2.454 -2.750
H24 -2.893 -1.534 -3.838
H25 0.100 -2.060 -1.928
H26 -0.569 -1.373 -3.390
H27 -0.270 2.307 -1.337
H28 1.423 2.222 -1.882
H29 3.154 1.209 -0.406
H30 3.913 0.871 1.924
H31 -0.077 1.553 3.319
H32 -0.837 1.869 0.980